Isomers, calculated (gas phase, 298.15 K)

C8H6F3NO2S (±1 kJ/mol)

isomer,ΔH relative to the lowest isomer listed (kJ/mol)
O=C(Cc1cccs1)O/N=C/C(F)(F)F,0
O=C(Cc1cccs1)O/N=C\C(F)(F)F,8

C7H14OS (±1.7 kJ/mol)

isomer,ΔH relative to the lowest isomer listed (kJ/mol)
CC(=O)CSCC(C)C,0
OCCSCC1CCC1,104
CSCOCC1CCC1,138

C6H15ClNP (±1.7 kJ/mol)

isomer,ΔH relative to the lowest isomer listed (kJ/mol)
CP(C)[C@@H](Cl)CCCN,0
CN(C)C[C@@H](Cl)P(C)C,51

C12H12F2N4O (±3 kJ/mol)

isomer,ΔH relative to the lowest isomer listed (kJ/mol)
CC(=O)c1cc(C(F)F)cnc1CCn1cncn1,0
C[C@@H](c1c[nH]cc1C(=O)Nc1ccnnc1)C(F)F,17

C13H21NO3 (±1.1 kJ/mol)

isomer,ΔH relative to the lowest isomer listed (kJ/mol)
COC(=O)[C@@H]1CC[C@@]23CCC[C@@H]2CNC[C@@H]3O1,0
COC(=O)[C@@H]1CC[C@@]23CCC[C@@H]2CNC[C@H]3O1,3
COC(=O)[C@@H]1CC[C@@]23CCC[C@H]2CNC[C@H]3O1,17
COC(=O)[C@@H]1CC[C@@]23CCC[C@H]2CNC[C@@H]3O1,85

C15H22N4O2S (±4 kJ/mol)

isomer,ΔH relative to the lowest isomer listed (kJ/mol)
O=C(NC1CCCCC1)N[C@@H]1CSCc2nncc(CO)c21,0
O=C(N[C@@H]1CCCNC1)[C@@H]1CCCC[C@H]1C(=O)c1cnns1,27
c1cc(NOCO[C@@H]2C[C@@H]3SC[C@@H]4CCCC[C@]43N2)ncn1,146

C12H12N2O2 (±1.1 kJ/mol)

isomer,ΔH relative to the lowest isomer listed (kJ/mol)
C=CC/N=C/C=C/c1ccc([N+](=O)[O-])cc1,0
C=CC/N=C/C=C\c1ccc([N+](=O)[O-])cc1,12
C=CC/N=C\C=C\c1ccc([N+](=O)[O-])cc1,16
C=CC/N=C\C=C/c1ccc([N+](=O)[O-])cc1,27

C14H19NO (±3 kJ/mol)

isomer,ΔH relative to the lowest isomer listed (kJ/mol)
O=C(NC1CCCCCC1)c1ccccc1,0
CN(CCc1ccccc1)C(=O)CC1CC1,113
c1cc(O[C@@H]2CCC[C@@H]3CC[C@@H]3C2)ccn1,149
C=C[C@@H](O/C=C/C(C)C)c1ccc(N)cc1,181
C=CO[C@@H](/C=C/C(C)(C)C)c1ccncc1,195